**Geometry, calculated (gas phase, Å, at the energy minimum)**

26
C11H7F3N4O
F 1.5101 1.3598 2.1749
N -0.8053 -2.6592 0.3013
C 0.0240 0.4075 -2.6250
C 0.3379 -3.0175 0.8915
H -0.0082 0.8848 -3.5997
C -1.6740 2.9699 0.1236
O -0.5648 2.1570 2.0093
H 2.4850 -3.0229 0.8914
F -0.1404 0.0222 2.4851
N -1.3815 2.1797 -2.0095
C -0.7652 2.0533 0.6549
F 0.2602 1.5832 3.9104
C -0.7233 -1.9277 -0.8078
H 0.2448 -3.5975 1.7996
H 0.5474 0.4214 0.1328
C -0.1657 1.1582 -0.1947
H 2.6213 -1.6641 -1.2146
C 0.2628 1.2780 2.6325
N 0.5120 -0.7674 -2.5636
H -1.6564 -1.6533 -1.2859
C -0.5343 1.2618 -1.5429
C 1.6710 -1.9361 -0.7768
H -2.1709 3.6825 0.7665
N -1.9641 3.0291 -1.1665
C 1.5908 -2.6886 0.3859
C 0.4867 -1.5142 -1.3726
SMILES: FC(F)(F)Oc1cnnc(/C=N\c2cccnc2)c1